**Computed effects of one substituent (gas phase, 298.15 K, ±0.5 kcal/mol)**

Bond dissociation enthalpy:

substituent	molecule	product	bond dissociation enthalpy (kcal/mol)
cyclopropyl	O=C(C[N+](=O)[O-])Nc1cccc(C2CC2)c1	O=[C]C[N+](=O)[O-] + [NH]c1cccc(C2CC2)c1	86.8
acetoxy	CC(=O)Oc1cccc(NC(=O)C[N+](=O)[O-])c1	CC(=O)Oc1cccc([NH])c1 + O=[C]C[N+](=O)[O-]	86.9
trifluoromethyl	O=C(C[N+](=O)[O-])Nc1cccc(C(F)(F)F)c1	O=[C]C[N+](=O)[O-] + [NH]c1cccc(C(F)(F)F)c1	87.1
carboxy	O=C(C[N+](=O)[O-])Nc1cccc(C(=O)O)c1	O=[C]C[N+](=O)[O-] + [NH]c1cccc(C(=O)O)c1	87.2
nitro	O=C(C[N+](=O)[O-])Nc1cccc([N+](=O)[O-])c1	O=[C]C[N+](=O)[O-] + [NH]c1cccc([N+](=O)[O-])c1	87.3

substituent	molecule	product	bond dissociation enthalpy (kcal/mol)
methyl	CCc1cccc(C)c1	CCc1cc[c]c(C)c1 + [H]	112.8
methoxy	CCc1cccc(OC)c1	CCc1cc[c]c(OC)c1 + [H]	112.8
acetoxy	CCc1cccc(OC(C)=O)c1	CCc1cc[c]c(OC(C)=O)c1 + [H]	114.2
ethynyl	C#Cc1cccc(CC)c1	C#Cc1[c]ccc(CC)c1 + [H]	114.2
nitro	CCc1cccc([N+](=O)[O-])c1	CCc1cc[c]c([N+](=O)[O-])c1 + [H]	115.8

Deprotonation enthalpy:

substituent	molecule	product	deprotonation enthalpy (kcal/mol)
nitro	O=C(O)C(CF)N[N+](=O)[O-]	O=C(O)[C-](CF)N[N+](=O)[O-]	337.8
cyanomethyl	N#CCNC(CF)C(=O)O	N#CCN[C-](CF)C(=O)O	344.2
phenyl	O=C(O)C(CF)Nc1ccccc1	O=C(O)[C-](CF)Nc1ccccc1	348.5
2-hydroxyethyl	O=C(O)C(CF)NCCO	O=C(O)[C-](CF)NCCO	349.9
H	NC(CF)C(=O)O	N[C-](CF)C(=O)O	357.2